**Geometry and vibrations, computed (isolated molecules, Å, at the energy minimum)**

C=C([SiH3])CO/C=C/C(C)(C)C, C9H18OSi:

Frequencies (harmonic, cm-1): 30, 43, 73, 97, 110, 135, 177, 222, 243, 276, 287, 297, 318, 335, 338, 350, 384, 420, 475, 480, 593, 644, 663, 753, 755, 809, 829, 943, 943, 951, 952, 960, 966, 970, 970, 975, 985, 1023, 1049, 1052, 1057, 1190, 1216, 1245, 1261, 1281, 1312, 1332, 1372, 1397, 1402, 1420, 1427, 1447, 1486, 1490, 1495, 1505, 1510, 1511, 1526, 1654, 1704, 2242, 2245, 2267, 2984, 3017, 3023, 3025, 3031, 3098, 3102, 3106, 3107, 3110, 3111, 3142, 3166, 3215, 3233
Zero-point energy: 648 kJ/mol
Entropy at 298.15 K (vibrations below 60 cm^-1 counted as 60): 495.5 J/(mol K)
Rotational constants (GHz): 2.103, 0.327, 0.303

29
C=C([SiH3])CO/C=C/C(C)(C)C
C -0.478 -2.054 -3.574
C 0.599 -1.567 -2.947
Si 2.288 -1.745 -3.710
C 0.495 -0.868 -1.623
O -0.841 -0.865 -1.169
C -1.073 -0.224 0.008
C -0.184 0.395 0.788
C -0.514 1.099 2.081
C -1.998 1.029 2.426
C -0.098 2.567 1.954
C 0.294 0.452 3.210
H -0.389 -2.550 -4.531
H -1.465 -1.969 -3.142
H 2.138 -2.343 -5.049
H 2.950 -0.428 -3.821
H 3.150 -2.607 -2.874
H 0.853 0.164 -1.719
H 1.134 -1.364 -0.882
H -2.123 -0.276 0.252
H 0.862 0.422 0.505
H -2.182 1.554 3.364
H -2.608 1.500 1.654
H -2.330 -0.002 2.549
H -0.256 3.093 2.896
H 0.959 2.648 1.694
H -0.677 3.066 1.177
H 1.361 0.478 2.986
H 0.001 -0.589 3.347
H 0.132 0.984 4.149

N=C(CC(N)=O)OCBr, C4H7BrN2O2:

Frequencies (harmonic, cm-1): 27, 47, 63, 81, 188, 287, 306, 332, 396, 442, 513, 539, 622, 644, 670, 734, 848, 860, 898, 959, 989, 1051, 1096, 1120, 1191, 1288, 1304, 1321, 1367, 1397, 1469, 1478, 1632, 1732, 1773, 3076, 3134, 3155, 3224, 3538, 3595, 3732
Zero-point energy: 318 kJ/mol
Entropy at 298.15 K (vibrations below 60 cm^-1 counted as 60): 424.0 J/(mol K)
Rotational constants (GHz): 2.079, 0.590, 0.510

16
N=C(CC(N)=O)OCBr
N -0.606 1.702 0.714
C -0.194 0.858 -0.127
C -0.969 0.061 -1.131
C -1.304 -1.363 -0.684
N -0.325 -2.028 -0.031
O -2.384 -1.851 -0.946
O 1.138 0.540 -0.198
C 1.968 1.098 0.775
Br 1.996 -0.010 2.380
H -1.610 1.823 0.635
H -1.916 0.547 -1.343
H -0.395 -0.007 -2.055
H -0.533 -2.949 0.306
H 0.537 -1.586 0.232
H 1.624 2.076 1.088
H 2.975 1.089 0.384

C/N=C(\CCC(C)=O)S(C)(=O)=O, C7H13NO3S:

Frequencies (harmonic, cm-1): 44, 46, 67, 92, 111, 153, 160, 180, 197, 207, 271, 284, 308, 333, 351, 368, 413, 476, 502, 537, 585, 628, 678, 769, 779, 856, 930, 965, 973, 980, 1017, 1033, 1078, 1099, 1137, 1167, 1173, 1203, 1240, 1272, 1348, 1350, 1360, 1385, 1410, 1430, 1448, 1459, 1463, 1471, 1476, 1486, 1504, 1519, 1719, 1769, 3033, 3042, 3045, 3068, 3071, 3107, 3109, 3116, 3141, 3148, 3164, 3176, 3200
Zero-point energy: 530 kJ/mol
Entropy at 298.15 K (vibrations below 60 cm^-1 counted as 60): 495.2 J/(mol K)
Rotational constants (GHz): 1.073, 0.715, 0.550

25
C/N=C(\CCC(C)=O)S(C)(=O)=O
C -0.596 -1.573 -2.313
N -1.247 -0.819 -1.248
C -0.639 0.161 -0.735
C 0.697 0.771 -1.065
C 1.628 0.863 0.142
C 1.885 -0.491 0.769
C 2.383 -0.488 2.184
O 1.686 -1.514 0.148
S -1.506 0.978 0.609
C -3.155 0.370 0.518
O -0.921 0.524 1.844
O -1.502 2.385 0.316
H 0.306 -2.048 -1.926
H -1.281 -2.336 -2.667
H -0.325 -0.930 -3.151
H 0.520 1.775 -1.454
H 1.163 0.173 -1.843
H 1.244 1.545 0.899
H 2.594 1.263 -0.176
H 1.557 -0.177 2.825
H 3.186 0.240 2.307
H 2.721 -1.479 2.469
H -3.145 -0.705 0.653
H -3.584 0.644 -0.440
H -3.671 0.870 1.335